Calculated reaction thermochemistry (gas phase, 298.15 K, machine-learned potential, ±0.6 kcal/mol)

| reaction | type | ΔH (kcal/mol) | Gibbs energy of reaction (kcal/mol) |
| --- | --- | --- | --- |
| ClC12CCNC1CCCS2 + Cl → C1CSC2CCNC2C1 + ClCl | reverse of the chlorination of a saturated carbon | 32.4 | 31.2 |
| ClC12CCCSC1CCN2 + Cl → C1CSC2CCNC2C1 + ClCl | reverse of the chlorination of a saturated carbon | 35.6 | 34.6 |